## Geometry, computed (gas phase, Å, at the energy minimum)

### CSc1c([C@@H](N)CC2CC[C@@H]3CCCC[C@H]3CC2)noc1C(=O)O, C18H28N2O3S

Rotational constants (GHz): 0.431, 0.094, 0.083

52
CSc1c([C@@H](N)CC2CC[C@@H]3CCCC[C@H]3CC2)noc1C(=O)O C18H28N2O3S
C 2.1336 -2.3405 3.8952
S 1.9532 -1.3938 2.3676
C 2.8631 0.0522 2.7238
C 2.3498 1.3838 2.5926
C 0.9796 1.7883 2.1222
N 0.6267 3.1689 2.4150
C 0.8637 1.5407 0.6158
C -0.5754 1.5599 0.1010
C -1.3083 0.2610 0.4595
C -1.0983 -0.9086 -0.5060
C -2.1107 -0.9573 -1.6518
C -2.0999 -2.3311 -2.3232
C -3.1798 -2.4561 -3.3911
C -3.0533 -1.3473 -4.4277
C -3.0369 0.0227 -3.7609
C -1.9310 0.1358 -2.7111
C -1.8556 1.5584 -2.1550
C -0.5608 1.8610 -1.3996
N 3.2527 2.2749 2.9090
O 4.3967 1.5755 3.2624
C 4.1498 0.2588 3.1340
C 5.2545 -0.6746 3.3955
O 5.1506 -1.8729 3.3207
O 6.3921 -0.0406 3.7090
H 3.1595 -2.6679 4.0222
H 1.8007 -1.7477 4.7427
H 1.4788 -3.2012 3.7783
H 0.2672 1.1398 2.6377
H 0.6187 3.3225 3.4150
H 1.3429 3.7838 2.0466
H 1.4550 2.3137 0.1135
H 1.3252 0.5823 0.3579
H -1.0868 2.3824 0.6063
H -0.9980 -0.0459 1.4608
H -2.3810 0.4567 0.5297
H -1.1927 -1.8425 0.0536
H -0.0794 -0.9050 -0.9083
H -3.1062 -0.8156 -1.2070
H -1.1158 -2.4931 -2.7769
H -2.2288 -3.1073 -1.5655
H -4.1618 -2.3896 -2.9129
H -3.1270 -3.4347 -3.8712
H -2.1212 -1.4813 -4.9850
H -3.8670 -1.4077 -5.1523
H -2.9071 0.8049 -4.5123
H -4.0028 0.2070 -3.2776
H -0.9754 -0.0604 -3.2182
H -2.7258 1.7604 -1.5219
H -1.9333 2.2432 -3.0029
H 0.2516 1.2991 -1.8731
H -0.3005 2.9150 -1.5200
H 7.0548 -0.7300 3.8439

### CSc1c([C@@H](N)CC2CC[C@H]3CCCC[C@@H]3CC2)noc1C(=O)O, C18H28N2O3S

Rotational constants (GHz): 0.357, 0.125, 0.104

52
CSc1c([C@@H](N)CC2CC[C@H]3CCCC[C@@H]3CC2)noc1C(=O)O C18H28N2O3S
C -4.1571 -0.8187 0.2486
S -2.7472 0.2220 -0.1938
C -2.7792 0.0887 -1.9384
C -1.8042 -0.5887 -2.7413
C -0.5653 -1.3083 -2.2772
N 0.0350 -2.1748 -3.2787
C 0.4529 -0.2753 -1.7913
C 1.7433 -0.8573 -1.2129
C 1.4941 -1.8806 -0.1038
C 0.7450 -1.3665 1.1246
C 1.1502 0.0137 1.6423
C 0.4260 0.2783 2.9632
C 0.6894 1.6767 3.5024
C 2.1856 1.9014 3.6677
C 2.9209 1.6344 2.3615
C 2.6633 0.2330 1.7966
C 3.4751 0.0576 0.4907
C 2.6821 0.3025 -0.7918
N -2.0928 -0.4956 -4.0133
O -3.2619 0.2453 -4.1031
C -3.6490 0.5884 -2.8668
C -4.8711 1.4157 -2.8125
O -5.4288 1.8569 -3.7788
O -5.2822 1.6205 -1.5486
H -5.0809 -0.3793 -0.1131
H -4.0241 -1.8228 -0.1444
H -4.1705 -0.8564 1.3357
H -0.8617 -1.9263 -1.4258
H 0.2974 -1.6215 -4.0864
H -0.6471 -2.8422 -3.6152
H 0.7024 0.3785 -2.6345
H -0.0308 0.3573 -1.0424
H 2.2349 -1.4088 -2.0164
H 0.9489 -2.7262 -0.5289
H 2.4562 -2.2906 0.2031
H 0.8678 -2.0927 1.9346
H -0.3277 -1.3278 0.9126
H 0.7875 0.7652 0.9313
H -0.6459 0.1192 2.8195
H 0.7587 -0.4616 3.7000
H 0.1721 1.8224 4.4520
H 0.2868 2.4156 2.8028
H 2.5658 1.2227 4.4375
H 2.3878 2.9169 4.0126
H 3.9958 1.7693 2.5016
H 2.6082 2.3715 1.6122
H 3.0278 -0.4943 2.5332
H 4.3099 0.7617 0.5209
H 3.9294 -0.9324 0.4504
H 3.3808 0.4958 -1.6078
H 2.1044 1.2240 -0.6769
H -6.0578 2.1932 -1.6136

### CSc1c([C@@H](N)C[C@H]2CC[C@H]3CCCC[C@H]3CC2)noc1C(=O)O, C18H28N2O3S

Rotational constants (GHz): 0.619, 0.077, 0.074

52
CSc1c([C@@H](N)C[C@H]2CC[C@H]3CCCC[C@H]3CC2)noc1C(=O)O C18H28N2O3S
C -3.6841 4.7154 0.4929
S -2.5813 3.8707 -0.6631
C -1.0285 4.3887 -0.0459
C -0.0414 3.5863 0.6109
C -0.0983 2.1297 0.9613
N -1.3190 1.8791 1.7277
C 0.0681 1.2897 -0.3126
C 0.0925 -0.2220 -0.0905
C -0.0800 -0.9189 -1.4448
C 0.3648 -2.3783 -1.5058
C -0.0954 -3.2616 -0.3369
C -0.2858 -4.7103 -0.8019
C 1.0376 -5.3539 -1.2046
C 2.0295 -5.3163 -0.0470
C 2.2158 -3.8985 0.4863
C 0.8762 -3.2594 0.8607
C 1.0617 -1.9072 1.5549
C 1.3374 -0.6884 0.6722
N 1.0261 4.2849 0.8974
O 0.7894 5.5774 0.4427
C -0.4316 5.6145 -0.1097
C -0.9074 6.8938 -0.6627
O -2.0534 7.1016 -0.9674
O 0.0796 7.7906 -0.7888
H -3.4543 4.4128 1.5111
H -3.5946 5.7898 0.3671
H -4.6913 4.3967 0.2337
H 0.7451 1.9528 1.6289
H -1.2661 0.9718 2.1700
H -2.1178 1.8665 1.1039
H 0.9920 1.5929 -0.8156
H -0.7563 1.5359 -0.9903
H -0.7758 -0.4796 0.5252
H -1.1319 -0.8439 -1.7339
H 0.4826 -0.3604 -2.1992
H -0.0140 -2.8034 -2.4390
H 1.4509 -2.4172 -1.5919
H -1.0671 -2.8904 0.0086
H -0.7300 -5.2921 0.0115
H -0.9909 -4.7371 -1.6356
H 0.8711 -6.3835 -1.5249
H 1.4584 -4.8236 -2.0632
H 1.6506 -5.9478 0.7627
H 2.9897 -5.7355 -0.3519
H 2.8557 -3.9167 1.3714
H 2.7385 -3.2902 -0.2564
H 0.4282 -3.9235 1.6105
H 0.1631 -1.6873 2.1409
H 1.8742 -2.0182 2.2781
H 1.6871 0.1147 1.3239
H 2.1576 -0.8817 -0.0251
H -0.3269 8.5906 -1.1458

### N#CCC(=O)OO[N+](=O)[O-], C3H2N2O5

Rotational constants (GHz): 4.243, 0.656, 0.641

12
N#CCC(=O)OO[N+](=O)[O-] C3H2N2O5
N -2.8584 -0.7938 -2.2480
C -2.1903 -0.1986 -1.5186
C -1.3706 0.5844 -0.6023
C -0.3499 -0.2748 0.1100
O -0.0612 -1.4045 -0.0927
O 0.2414 0.5358 1.0669
O 1.2024 -0.1859 1.7907
N 2.4728 -0.2193 0.9882
O 3.3066 -0.7985 1.5998
O 2.4436 0.3116 -0.0727
H -2.0007 1.0851 0.1314
H -0.8356 1.3586 -1.1528

### CC(=O)NC/C=N\CC(C)(C)C, C9H18N2O

Rotational constants (GHz): 1.586, 0.494, 0.430

30
CC(=O)NC/C=N\CC(C)(C)C C9H18N2O
C 4.0827 0.4334 -0.9509
C 2.8598 0.0189 -0.1731
O 2.0412 0.8270 0.2300
N 2.7284 -1.3137 0.0665
C 1.5470 -1.8283 0.7344
C 0.3983 -1.9994 -0.2364
N -0.7316 -1.4253 -0.2565
C -1.0725 -0.4179 0.7385
C -2.0015 0.6449 0.1422
C -2.2622 1.6902 1.2225
C -1.3144 1.3026 -1.0517
C -3.3182 0.0117 -0.2940
H 3.7582 0.9050 -1.8758
H 4.6236 1.1762 -0.3702
H 4.7459 -0.3967 -1.1840
H 3.3921 -1.9501 -0.3326
H 1.7971 -2.8011 1.1576
H 1.2942 -1.1547 1.5467
H 0.5911 -2.7198 -1.0330
H -1.5945 -0.9208 1.5587
H -0.1886 0.0838 1.1391
H -1.3305 2.1560 1.5468
H -2.9185 2.4745 0.8434
H -2.7428 1.2419 2.0943
H -0.3476 1.7172 -0.7619
H -1.1476 0.5744 -1.8452
H -1.9346 2.1073 -1.4497
H -3.9757 0.7646 -0.7317
H -3.8359 -0.4330 0.5584
H -3.1428 -0.7687 -1.0324

### C=C[C@@H](Br)CCO, C5H9BrO

Rotational constants (GHz): 1.733, 1.354, 0.865

16
C=C[C@@H](Br)CCO C5H9BrO
C 2.6245 -0.6546 -0.7332
C 1.3288 -0.7767 -1.0167
C 0.2991 0.1760 -0.5253
Br -0.4817 1.0844 -2.0959
C -0.8052 -0.4989 0.2692
C -1.7970 0.4665 0.8765
O -1.0719 1.3275 1.7462
H 3.3465 -1.3760 -1.0857
H 2.9915 0.1746 -0.1432
H 0.9707 -1.6066 -1.6151
H 0.7469 0.9797 0.0510
H -0.3209 -1.0537 1.0771
H -1.3305 -1.2178 -0.3615
H -2.2929 1.0385 0.0900
H -2.5541 -0.0936 1.4310
H -1.6538 2.0306 2.0357